Electron affinities of radicals (calculated, isolated molecules, 298.15 K, from a machine-learned potential, ±2 kJ/mol)

| radical | anion | electron affinity (kJ/mol) |
| --- | --- | --- |
| CC1CC(C[NH])C(=O)O1 | CC1CC(C[NH-])C(=O)O1 | 124.8 |
| CCC1C[C](C)C(=O)O1 | CCC1C[C-](C)C(=O)O1 | 149.2 |
| COC1C[C](C)C(=O)O1 | COC1C[C-](C)C(=O)O1 | 156.9 |
| CC[C]1CC(N)OC1=O | CC[C-]1CC(N)OC1=O | 162.9 |
| CCC1C[CH]C(=O)O1 | CCC1C[CH-]C(=O)O1 | 165.3 |
| CC1C[C](CN)C(=O)O1 | CC1C[C-](CN)C(=O)O1 | 171.1 |
| CC[C]1CC(O)OC1=O | CC[C-]1CC(O)OC1=O | 171.7 |
| CN(C)C1C[CH]C(=O)O1 | CN(C)C1C[CH-]C(=O)O1 | 172.1 |
| CC1C[C](C#N)OC1=O | CC1C[C-](C#N)OC1=O | 172.4 |
| COC1C[C](F)C(=O)O1 | COC1C[C-](F)C(=O)O1 | 174.2 |
| CC[C]1CC(S)OC1=O | CC[C-]1CC(S)OC1=O | 179.1 |
| CC1C[C](C=O)OC1=O | CC1C[C-](C=O)OC1=O | 182.0 |
| C[C]1CC(C=O)OC1=O | C[C-]1CC(C=O)OC1=O | 190.3 |
| C[C]1CC(Cl)OC1=O | C[C-]1CC(Cl)OC1=O | 194.6 |
| C[C]1CC(C#N)OC1=O | C[C-]1CC(C#N)OC1=O | 207.8 |
| CCC1CC([S])OC1=O | CCC1CC([S-])OC1=O | 270.1 |